## Electron affinities of radicals, computed (isolated molecules, 298.15 K, machine-learned potential, ±2 kJ/mol)

radical,anion,electron affinity (kJ/mol)
CO[CH]C(=O)N(C)C,CO[CH-]C(=O)N(C)C,121
[O]C(=O)CN(O)C(=O)O,O=C([O-])CN(O)C(=O)O,448
[O]C(=O)N(O)CC(=O)O,O=C(O)CN(O)C(=O)[O-],383